## Bonds broken and formed, computed (isolated molecules, 298.15 K, bond dissociation enthalpies in kJ/mol, ±2 kJ/mol)

C=CCC1CC1C=CC(F)(F)F + hydrogen ([H][H]) → C=CCC1CC1C=CC(F)F + hydrogen fluoride (F)
Broken: C-F in C=CCC1CC1C=CC(F)(F)F 486.3, H-H in hydrogen ([H][H]) 435.4
Formed: C-H in C=CCC1CC1C=CC(F)F 384.6, F-H in hydrogen fluoride (F) 570.3
ΔH = 921.7 - 954.9 = -33.2 kJ/mol

C=CCC1CC1C=C[N+](=O)[O-] + chlorine (ClCl) → C=CCCl + O=[N+]([O-])C=CC1CC1Cl
Broken: C-C in C=CCC1CC1C=C[N+](=O)[O-] 357.2, Cl-Cl in chlorine (ClCl) 242.0
Formed: C-Cl in C=CCCl 290.4, C-Cl in O=[N+]([O-])C=CC1CC1Cl 376.1
ΔH = 599.2 - 666.5 = -67.3 kJ/mol